# Calculated enthalpies of isomers of C14H24N2O3 (isolated molecules, 298.15 K, ±0.3 kcal/mol)

isomer,ΔH relative to the lowest isomer listed (kcal/mol)
C=C[C@@H]1[C@@H](CO)C[C@]1(C)[C@](C)(/C=N/O)CNC(C)=O,5.6
C=C[C@@H]1[C@H](CO)C[C@@]1(C)[C@@](C)(/C=N/O)CNC(C)=O,5.4
C=C[C@@H]1[C@@H](CO)C[C@@]1(C)[C@@](C)(/C=N\O)CNC(C)=O,3.9
C=C[C@@H]1[C@@H](CO)C[C@@]1(C)[C@@](C)(/C=N/O)CNC(C)=O,0.0